Isomers (computed, gas phase, 298.15 K, machine-learned potential, ±0.3 kcal/mol)

C7H10N2O2:

isomer: enthalpy above the lowest of these (kcal/mol)
CN(C)C(=O)/C=C\[C@H](O)C#N: 0.0
CN(C)C(=O)/C=C/[C@H](O)C#N: 3.1

C3H6N2O:

CC(=N)C(N)=O: 0.0
N=CCC(N)=O: 5.1
C/N=C/C(N)=O: 9.3
N#CC[C@H](N)O: 12.6
NC(=O)[C@H]1CN1: 20.8

C19H31NO2S:

C=C[C@H]1C[C@H]2CO[C@H](CS[C@H]3C[C@H]4CCCC[C@@H]4CCO3)[C@@H]2N1: 0.0
C=C[C@H]1C[C@H]2CO[C@H](CS[C@@H]3C[C@H]4CCCC[C@H]4CCO3)[C@@H]2N1: 2.3
C=C[C@H]1C[C@H]2CO[C@@H](CS[C@H]3C[C@@H]4CCCC[C@H]4CCO3)[C@@H]2N1: 4.3
C=C[C@H]1C[C@H]2CO[C@H](CS[C@H]3C[C@@H]4CCCC[C@@H]4CCO3)[C@@H]2N1: 5.8

C11H21ClFN5O4Si:

COC(=O)[C@H](C)[Si](C)(C)n1nc([C@@](NN)(NO)OC)c(F)c1Cl: 0.0
COC(=O)[C@H](C)[Si](C)(C)n1nc([C@](NN)(NO)OC)c(F)c1Cl: 0.8